# Deprotonation enthalpies (computed, gas phase, 298.15 K, ±0.02 eV)

## C=CC1CC1O

ion formed,atom,deprotonation enthalpy (eV)
C=CC1CC1[O-],O,15.905

## C=CC1CC1OC(C)=O

ion formed,atom,deprotonation enthalpy (eV)
C=CC1CC1OC([CH2-])=O,C,15.985